**Computed bond strengths (isolated molecules, 298.15 K, ±0.5 kcal/mol)**

CCCNC(=O)NCCc1ccccc1

bond: radicals formed | bond dissociation enthalpy (kcal/mol)
- C-C: [CH2]NC(=O)NCCC + [CH2]c1ccccc1 | 73.1
- C-C: [CH2]C + [CH2]NC(=O)NCCc1ccccc1 | 83.0
- C-C: [CH3] + [CH2]CNC(=O)NCCc1ccccc1 | 90.3
- C-N: [CH2]CC + [NH]C(=O)NCCc1ccccc1 | 91.1
- C-H: CCCNC(=O)NC[CH]c1ccccc1 + [H] | 91.4
- C-N: CCCNC([NH])=O + [CH2]Cc1ccccc1 | 92.6
- C-H: CC[CH]NC(=O)NCCc1ccccc1 + [H] | 93.3
- C-H: CCCNC(=O)N[CH]Cc1ccccc1 + [H] | 94.4
- C-N: CCC[NH] + O=[C]NCCc1ccccc1 | 94.6
- C-N: CCCN[C]=O + [NH]CCc1ccccc1 | 95.4
- C-H: C[CH]CNC(=O)NCCc1ccccc1 + [H] | 99.7
- C-H: [CH2]CCNC(=O)NCCc1ccccc1 + [H] | 101.2
- N-H: CCC[N]C(=O)NCCc1ccccc1 + [H] | 102.2
- N-H: CCCNC(=O)[N]CCc1ccccc1 + [H] | 102.8
- C-C: [CH2]CNC(=O)NCCC + [c]1ccccc1 | 105.4
- C-H: CCCNC(=O)NCCc1[c]cccc1 + [H] | 112.4
- C-H: CCCNC(=O)NCCc1c[c]ccc1 + [H] | 112.4
- C-H: CCCNC(=O)NCCc1cc[c]cc1 + [H] | 112.9

CCCNC(=O)NCF

- C-C: [CH2]C + [CH2]NC(=O)NCF | 83.8
- C-C: [CH3] + [CH2]CNC(=O)NCF | 90.5
- C-N: [CH2]CC + [NH]C(=O)NCF | 92.7
- C-N: CCCN[C]=O + [NH]CF | 94.0
- C-H: CC[CH]NC(=O)NCF + [H] | 94.3
- C-N: CCC[NH] + O=[C]NCF | 95.9
- C-N: CCCNC([NH])=O + [CH2]F | 96.6
- C-H: CCCNC(=O)N[CH]F + [H] | 98.7
- C-H: C[CH]CNC(=O)NCF + [H] | 99.6
- C-H: [CH2]CCNC(=O)NCF + [H] | 101.5
- N-H: CCCNC(=O)[N]CF + [H] | 104.2
- N-H: CCC[N]C(=O)NCF + [H] | 104.3
- C-F: [CH2]NC(=O)NCCC + [F] | 110.7

CCCNC(=O)NCN

- C-C: [CH2]C + [CH2]NC(=O)NCN | 82.9
- C-N: [CH2]NC(=O)NCCC + [NH2] | 83.1
- C-N: CCCNC([NH])=O + [CH2]N | 86.8
- C-C: [CH3] + [CH2]CNC(=O)NCN | 90.4
- C-N: [CH2]CC + [NH]C(=O)NCN | 90.6
- C-H: CCCNC(=O)N[CH]N + [H] | 92.8
- C-N: CCC[NH] + NCN[C]=O | 93.9
- C-H: CC[CH]NC(=O)NCN + [H] | 93.9
- C-N: CCCN[C]=O + [NH]CN | 94.0
- C-H: C[CH]CNC(=O)NCN + [H] | 99.6
- C-H: [CH2]CCNC(=O)NCN + [H] | 101.6
- N-H: CCC[N]C(=O)NCN + [H] | 101.8
- N-H: CCCNC(=O)NC[NH] + [H] | 101.9
- N-H: CCCNC(=O)[N]CN + [H] | 102.1

CCCNC(=O)NCN(C)C

- C-N: [CH2]NC(=O)NCCC + C[N]C | 77.7
- C-N: CCCNC(=O)NC[N]C + [CH3] | 81.7
- C-C: [CH2]C + [CH2]NC(=O)NCN(C)C | 82.7
- C-N: CCCNC([NH])=O + [CH2]N(C)C | 86.5
- C-C: [CH3] + [CH2]CNC(=O)NCN(C)C | 90.2
- C-N: [CH2]CC + CN(C)CNC([NH])=O | 92.4
- C-H: CCCNC(=O)N[CH]N(C)C + [H] | 92.6
- C-H: [CH2]N(C)CNC(=O)NCCC + [H] | 93.3
- C-H: CC[CH]NC(=O)NCN(C)C + [H] | 93.4
- C-N: CCC[NH] + CN(C)CN[C]=O | 95.0
- C-N: CCCN[C]=O + CN(C)C[NH] | 95.9
- C-H: C[CH]CNC(=O)NCN(C)C + [H] | 98.9
- C-H: [CH2]CCNC(=O)NCN(C)C + [H] | 101.0
- N-H: CCCNC(=O)[N]CN(C)C + [H] | 104.1
- N-H: CCC[N]C(=O)NCN(C)C + [H] | 104.2